Computed vibrations (isolated molecules, harmonic):

O/N=C/[C@@H]1[C@@H]2CCC[C@H]12, C7H11NO:

Frequencies (harmonic, cm-1): 72, 110, 118, 184, 255, 302, 382, 456, 482, 552, 688, 702, 756, 790, 843, 890, 892, 950, 951, 967, 990, 1020, 1022, 1074, 1104, 1119, 1138, 1191, 1241, 1244, 1264, 1286, 1312, 1327, 1333, 1348, 1369, 1415, 1476, 1501, 1504, 1530, 1689, 3050, 3051, 3075, 3084, 3090, 3117, 3154, 3174, 3179, 3191, 3847
Zero-point energy: 453.7 kJ/mol
Entropy at 298.15 K (vibrations below 60 cm^-1 counted as 60): 381.4 J/(mol K)
Rotational constants (GHz): 3.138, 0.998, 0.950

O/N=C\[C@H]1[C@H]2CNCN[C@H]12, C6H11N3O:

Frequencies (harmonic, cm-1): 32, 99, 158, 203, 245, 267, 367, 387, 408, 475, 529, 569, 632, 665, 704, 758, 825, 871, 893, 907, 912, 927, 979, 998, 1057, 1069, 1105, 1139, 1158, 1183, 1192, 1233, 1271, 1298, 1316, 1336, 1348, 1357, 1401, 1419, 1430, 1493, 1494, 1512, 1520, 1710, 3031, 3053, 3096, 3099, 3119, 3129, 3172, 3214, 3518, 3557, 3849
Zero-point energy: 470.7 kJ/mol
Entropy at 298.15 K (vibrations below 60 cm^-1 counted as 60): 394.9 J/(mol K)
Rotational constants (GHz): 3.540, 0.692, 0.633

O/N=C\[C@H]1[C@H]2CNCN[C@@H]12, C6H11N3O:

Frequencies (harmonic, cm-1): 32, 135, 150, 206, 241, 321, 379, 420, 438, 491, 554, 618, 651, 704, 736, 772, 848, 867, 901, 923, 950, 958, 979, 1001, 1062, 1100, 1112, 1144, 1156, 1186, 1216, 1264, 1286, 1310, 1325, 1336, 1343, 1376, 1414, 1430, 1450, 1477, 1490, 1508, 1516, 1703, 2959, 2966, 3066, 3108, 3147, 3172, 3194, 3219, 3532, 3547, 3851
Zero-point energy: 474.0 kJ/mol
Entropy at 298.15 K (vibrations below 60 cm^-1 counted as 60): 387.9 J/(mol K)
Rotational constants (GHz): 2.675, 0.857, 0.841

O/N=C/[C@H]1C[C@](Br)(Nc2cc[nH]n2)c2c1ccc1ccoc21, C15H13BrN4O2:

Frequencies (harmonic, cm-1): 35, 41, 48, 55, 58, 75, 83, 146, 164, 182, 198, 220, 255, 270, 287, 293, 330, 359, 376, 394, 433, 453, 474, 506, 539, 551, 563, 580, 602, 641, 649, 676, 682, 708, 751, 752, 756, 786, 808, 822, 837, 857, 876, 883, 911, 942, 953, 958, 967, 969, 1006, 1027, 1039, 1054, 1068, 1107, 1111, 1133, 1150, 1173, 1204, 1217, 1233, 1247, 1256, 1273, 1289, 1310, 1314, 1320, 1348, 1368, 1398, 1417, 1440, 1465, 1475, 1486, 1502, 1516, 1580, 1584, 1606, 1640, 1679, 1696, 3069, 3081, 3133, 3164, 3185, 3202, 3261, 3264, 3281, 3289, 3579, 3701, 3845
Zero-point energy: 697.1 kJ/mol
Entropy at 298.15 K (vibrations below 60 cm^-1 counted as 60): 594.1 J/(mol K)
Rotational constants (GHz): 0.280, 0.213, 0.146

O/N=C/[C@H]1C[C@@](Br)(Nc2cc[nH]n2)c2c1ccc1ccoc21, C15H13BrN4O2:

Frequencies (harmonic, cm-1): 32, 41, 47, 49, 60, 74, 82, 157, 164, 181, 199, 222, 256, 276, 290, 306, 308, 343, 383, 402, 442, 453, 477, 506, 528, 552, 568, 593, 606, 641, 649, 660, 684, 708, 735, 753, 755, 785, 793, 822, 836, 857, 876, 885, 924, 942, 951, 960, 966, 967, 1007, 1023, 1052, 1055, 1068, 1110, 1113, 1149, 1162, 1174, 1192, 1212, 1237, 1251, 1257, 1281, 1288, 1302, 1313, 1321, 1352, 1368, 1398, 1416, 1446, 1464, 1476, 1485, 1503, 1515, 1580, 1585, 1606, 1639, 1682, 1702, 3046, 3060, 3109, 3174, 3185, 3202, 3261, 3264, 3281, 3288, 3581, 3701, 3843
Zero-point energy: 697.0 kJ/mol
Entropy at 298.15 K (vibrations below 60 cm^-1 counted as 60): 594.2 J/(mol K)
Rotational constants (GHz): 0.263, 0.203, 0.142

O/N=C\[C@H]1C[C@](Br)(Nc2cc[nH]n2)c2c1ccc1ccoc21, C15H13BrN4O2:

Frequencies (harmonic, cm-1): 33, 45, 48, 58, 69, 73, 82, 122, 170, 188, 206, 217, 234, 257, 295, 324, 353, 387, 400, 412, 455, 463, 476, 519, 556, 568, 591, 605, 621, 648, 661, 680, 696, 710, 751, 755, 760, 790, 808, 823, 838, 857, 875, 878, 888, 911, 922, 942, 957, 974, 1003, 1022, 1042, 1054, 1068, 1096, 1111, 1125, 1150, 1173, 1204, 1218, 1230, 1247, 1256, 1288, 1303, 1311, 1313, 1333, 1348, 1370, 1391, 1397, 1415, 1465, 1475, 1486, 1502, 1514, 1580, 1584, 1606, 1639, 1679, 1702, 3071, 3092, 3160, 3186, 3192, 3208, 3261, 3264, 3281, 3289, 3579, 3701, 3846
Zero-point energy: 698.5 kJ/mol
Entropy at 298.15 K (vibrations below 60 cm^-1 counted as 60): 590.9 J/(mol K)
Rotational constants (GHz): 0.309, 0.205, 0.150